## Deprotonation enthalpies of O=C1CCCC1c1ccc([N+](=O)[O-])cc1, computed (isolated molecules, 298.15 K, ±3 kJ/mol)

ion formed	atom	deprotonation enthalpy (kJ/mol)
O=C1CCC[C-]1c1ccc([N+](=O)[O-])cc1	C	1383.9
O=C1[CH-]CCC1c1ccc([N+](=O)[O-])cc1	C	1474.6